**Calculated bond dissociation enthalpies of CCC1COC(S)C1 (gas phase, 298.15 K, ±1.9 kJ/mol)**

bond: radicals formed; bond dissociation enthalpy (kJ/mol)
- C-H: [CH2]CC1COC(S)C1 + [H]; 424.9
- C-H: C[CH]C1COC(S)C1 + [H]; 413.4
- C-H: CCC1[CH]C(S)OC1 + [H]; 408.3
- C-H: CC[C]1COC(S)C1 + [H]; 404.1
- C-H: CCC1[CH]OC(S)C1 + [H]; 396.0
- C-H: CCC1CO[C](S)C1 + [H]; 384.7
- C-C: [CH3] + [CH2]C1COC(S)C1; 373.9
- S-H: CCC1COC([S])C1 + [H]; 367.2
- C-C: [CH2]C + SC1C[CH]CO1; 363.4
- C-S: CCC1C[CH]OC1 + [SH]; 298.3